**Calculated proton affinities (isolated molecules, 298.15 K, ±0.6 kcal/mol)**

**CN1CCC2(NN)CCCCCCC12**

| ion formed | atom | proton affinity (kcal/mol) |
| --- | --- | --- |
| C[NH+]1CCC2(NN)CCCCCCC12 | N | 244.6 |
| CN1CCC2([NH2+]N)CCCCCCC12 | N | 232.4 |

**CN1CCC2CC(C(F)F)CCC21COc1nncs1**

| ion formed | atom | proton affinity (kcal/mol) |
| --- | --- | --- |
| C[NH+]1CCC2CC(C(F)F)CCC21COc1nncs1 | N | 241.4 |
| CN1CCC2CC(C(F)F)CCC21COc1n[nH+]cs1 | N | 215.7 |